## Bonds broken and formed, computed (gas phase, 298.15 K, bond dissociation enthalpies in kJ/mol, ±2 kJ/mol)

CS(=O)(=O)C1CCCC(C(=O)O)C1 + C (methane) → COC(=O)C1CCCC(S(C)(=O)=O)C1 + [H][H] (hydrogen): ΔH 93.4 kJ/mol
  broken: O-H in CS(=O)(=O)C1CCCC(C(=O)O)C1 459.6, C-H in C (methane) 438.0
  formed: O-C in COC(=O)C1CCCC(S(C)(=O)=O)C1 368.8, H-H in [H][H] (hydrogen) 435.4